**Enthalpies of isomers (calculated, isolated molecules, 298.15 K)**

C15H20O (±3 kJ/mol)

isomer	enthalpy above the lowest of these (kJ/mol)
CC(C)(C)[C@H](C=O)/C=C/Cc1ccccc1	0.0
COc1ccc(/C=C/C=C/C(C)(C)C)cc1	37.3
C=CO[C@H](/C=C/c1ccccc1)C(C)(C)C	48.7
C=C[C@H](O/C=C\c1ccc(C)cc1)C(C)C	49.8
C=C[C@H](O/C=C\c1ccccc1)C(C)(C)C	50.9
C=CO[C@H](/C=C/C(C)C)Cc1ccccc1	63.3
C=C[C@H](O/C=C/C(C)(C)C)c1ccccc1	69.7
C=C[C@H](Cc1ccccc1)O/C=C\C(C)C	70.3

C12H18ClN5O3 (±1.3 kJ/mol)

isomer	enthalpy above the lowest of these (kJ/mol)
CN(CCl)[C@H]1C[C@@H]2O[C@H](OC(=O)c3ncn[nH]3)C[C@]2(C)N1	0.0
CN(CCl)[C@H]1C[C@H]2O[C@@H](OC(=O)c3ncn[nH]3)C[C@@]2(C)N1	2.5
CN(CCl)[C@H]1C[C@H]2O[C@H](OC(=O)c3ncn[nH]3)C[C@]2(C)N1	78.5
CN(CCl)[C@H]1C[C@H]2O[C@@H](OC(=O)c3ncn[nH]3)C[C@]2(C)N1	89.9